# Proton affinities (computed, gas phase, 298.15 K, ±0.5 kcal/mol)

## COC(=O)NCC=O

ion formed,atom,proton affinity (kcal/mol)
COC(=[OH+])NCC=O,O,207.7

## COC(=O)NCCN

ion formed,atom,proton affinity (kcal/mol)
COC(=O)NCC[NH3+],N,230.8

## COC(=O)NCCl

ion formed,atom,proton affinity (kcal/mol)
COC(=[OH+])NCCl,O,198.2
C[OH+]C(=O)NCCl,O,172.3